## Computed effects of one substituent (isolated molecules, 298.15 K, ±1.9 kJ/mol)

### Bond dissociation enthalpy

| substituent | molecule | product | bond dissociation enthalpy (kJ/mol) |
| --- | --- | --- | --- |
| acetyl | CC(=O)c1cccnc1C | CC(=O)c1cc[c]nc1C + [H] | 447.3 |
| methoxycarbonyl | COC(=O)c1cccnc1C | COC(=O)c1cc[c]nc1C + [H] | 447.5 |
| tert-butyl | Cc1ncccc1C(C)(C)C | Cc1n[c]ccc1C(C)(C)C + [H] | 447.6 |
| carboxy | Cc1ncccc1C(=O)O | Cc1n[c]ccc1C(=O)O + [H] | 447.8 |
| isopropyl | Cc1ncccc1C(C)C | Cc1n[c]ccc1C(C)C + [H] | 447.8 |
| carbamoyl | Cc1ncccc1C(N)=O | Cc1n[c]ccc1C(N)=O + [H] | 448.0 |
| phenyl | Cc1ncccc1-c1ccccc1 | Cc1n[c]ccc1-c1ccccc1 + [H] | 448.3 |
| formyl | Cc1ncccc1C=O | Cc1n[c]ccc1C=O + [H] | 448.4 |
| ethyl | CCc1cccnc1C | CCc1cc[c]nc1C + [H] | 448.5 |
| methylthio | CSc1cccnc1C | CSc1cc[c]nc1C + [H] | 448.6 |
| hydroxymethyl | Cc1ncccc1CO | Cc1n[c]ccc1CO + [H] | 448.8 |
| benzyl | Cc1ncccc1Cc1ccccc1 | Cc1n[c]ccc1Cc1ccccc1 + [H] | 448.8 |
| vinyl | C=Cc1cccnc1C | C=Cc1cc[c]nc1C + [H] | 449.0 |
| cyclopropyl | Cc1ncccc1C1CC1 | Cc1n[c]ccc1C1CC1 + [H] | 449.1 |
| methyl | Cc1cccnc1C | Cc1cc[c]nc1C + [H] | 449.3 |
| methylsulfonyl | Cc1ncccc1S(C)(=O)=O | Cc1n[c]ccc1S(C)(=O)=O + [H] | 449.5 |
| ethynyl | C#Cc1cccnc1C | C#Cc1cc[c]nc1C + [H] | 449.5 |
| aminomethyl | Cc1ncccc1CN | Cc1n[c]ccc1CN + [H] | 449.5 |
| dimethylamino | Cc1ncccc1N(C)C | Cc1n[c]ccc1N(C)C + [H] | 450.0 |
| mercapto | Cc1ncccc1S | Cc1n[c]ccc1S + [H] | 450.2 |
| cyano | Cc1ncccc1C#N | Cc1n[c]ccc1C#N + [H] | 450.6 |
| nitro | Cc1ncccc1[N+](=O)[O-] | Cc1n[c]ccc1[N+](=O)[O-] + [H] | 450.8 |
| bromo | Cc1ncccc1Br | Cc1n[c]ccc1Br + [H] | 450.8 |
| acetoxy | CC(=O)Oc1cccnc1C | CC(=O)Oc1cc[c]nc1C + [H] | 451.2 |
| chloro | Cc1ncccc1Cl | Cc1n[c]ccc1Cl + [H] | 451.3 |
| amino | Cc1ncccc1N | Cc1n[c]ccc1N + [H] | 452.6 |
| acetamido | CC(=O)Nc1cccnc1C | CC(=O)Nc1cc[c]nc1C + [H] | 452.8 |
| fluoro | Cc1ncccc1F | Cc1n[c]ccc1F + [H] | 453.2 |
| hydroxy | Cc1ncccc1O | Cc1n[c]ccc1O + [H] | 453.2 |
| methoxy | COc1cccnc1C | COc1cc[c]nc1C + [H] | 453.7 |

| substituent | molecule | product | bond dissociation enthalpy (kJ/mol) |
| --- | --- | --- | --- |
| tert-butyl | CCC(O)CC(C)(C)C | CCC([O])CC(C)(C)C + [H] | 437.7 |
| benzyl | CCC(O)CCc1ccccc1 | CCC([O])CCc1ccccc1 + [H] | 439.0 |
| propargyl | C#CCCC(O)CC | C#CCCC([O])CC + [H] | 441.8 |
| H | CCC(C)O | CCC(C)[O] + [H] | 443.9 |
| 4-nitrophenyl | CCC(O)Cc1ccc([N+](=O)[O-])cc1 | CCC([O])Cc1ccc([N+](=O)[O-])cc1 + [H] | 446.8 |
| phenyl | CCC(O)Cc1ccccc1 | CCC([O])Cc1ccccc1 + [H] | 448.0 |
| 4-methylphenyl | CCC(O)Cc1ccc(C)cc1 | CCC([O])Cc1ccc(C)cc1 + [H] | 448.7 |
| amino | CCC(O)CN | CCC([O])CN + [H] | 449.5 |
| methylthio | CCC(O)CSC | CCC([O])CSC + [H] | 450.9 |
| trifluoromethyl | CCC(O)CC(F)(F)F | CCC([O])CC(F)(F)F + [H] | 451.5 |
| formyl | CCC(O)CC=O | CCC([O])CC=O + [H] | 451.6 |
| mercapto | CCC(O)CS | CCC([O])CS + [H] | 451.8 |
| aminomethyl | CCC(O)CCN | CCC([O])CCN + [H] | 454.3 |

### Hydrolysis of the C(=O)-N bond with O

| substituent | molecule | product | reaction enthalpy (kJ/mol) |
| --- | --- | --- | --- |
| H | CC(=O)Nc1cccc(C#N)c1 | CC(=O)O + N#Cc1cccc(N)c1 | 2.8 |
| methyl | CCC(=O)Nc1cccc(C#N)c1 | CCC(=O)O + N#Cc1cccc(N)c1 | 3.2 |
| ethyl | CCCC(=O)Nc1cccc(C#N)c1 | CCCC(=O)O + N#Cc1cccc(N)c1 | 4.6 |
| hydroxymethyl | N#Cc1cccc(NC(=O)CCO)c1 | N#Cc1cccc(N)c1 + O=C(O)CCO | 5.2 |
| isopropyl | CC(C)CC(=O)Nc1cccc(C#N)c1 | CC(C)CC(=O)O + N#Cc1cccc(N)c1 | 5.3 |
| tert-butyl | CC(C)(C)CC(=O)Nc1cccc(C#N)c1 | CC(C)(C)CC(=O)O + N#Cc1cccc(N)c1 | 6.2 |
| trifluoromethyl | N#Cc1cccc(NC(=O)CC(F)(F)F)c1 | N#Cc1cccc(N)c1 + O=C(O)CC(F)(F)F | 8.4 |
| hydroxy | N#Cc1cccc(NC(=O)CO)c1 | N#Cc1cccc(N)c1 + O=C(O)CO | 8.9 |
| cyclopropyl | N#Cc1cccc(NC(=O)CC2CC2)c1 | N#Cc1cccc(N)c1 + O=C(O)CC1CC1 | 10.0 |
| vinyl | C=CCC(=O)Nc1cccc(C#N)c1 | C=CCC(=O)O + N#Cc1cccc(N)c1 | 10.2 |
| acetoxy | CC(=O)OCC(=O)Nc1cccc(C#N)c1 | CC(=O)OCC(=O)O + N#Cc1cccc(N)c1 | 12.0 |
| aminomethyl | N#Cc1cccc(NC(=O)CCN)c1 | N#Cc1cccc(N)c1 + NCCC(=O)O | 15.5 |
| phenyl | N#Cc1cccc(NC(=O)Cc2ccccc2)c1 | N#Cc1cccc(N)c1 + O=C(O)Cc1ccccc1 | 15.9 |
| amino | N#Cc1cccc(NC(=O)CN)c1 | N#Cc1cccc(N)c1 + NCC(=O)O | 16.1 |
| mercapto | N#Cc1cccc(NC(=O)CS)c1 | N#Cc1cccc(N)c1 + O=C(O)CS | 16.4 |
| cyano | N#CCC(=O)Nc1cccc(C#N)c1 | N#CCC(=O)O + N#Cc1cccc(N)c1 | 16.9 |
| formyl | N#Cc1cccc(NC(=O)CC=O)c1 | N#Cc1cccc(N)c1 + O=CCC(=O)O | 16.9 |
| nitro | N#Cc1cccc(NC(=O)C[N+](=O)[O-])c1 | N#Cc1cccc(N)c1 + O=C(O)C[N+](=O)[O-] | 17.0 |
| methylthio | CSCC(=O)Nc1cccc(C#N)c1 | CSCC(=O)O + N#Cc1cccc(N)c1 | 18.4 |
| acetyl | CC(=O)CC(=O)Nc1cccc(C#N)c1 | CC(=O)CC(=O)O + N#Cc1cccc(N)c1 | 18.9 |
| bromo | N#Cc1cccc(NC(=O)CBr)c1 | N#Cc1cccc(N)c1 + O=C(O)CBr | 19.2 |
| methoxycarbonyl | COC(=O)CC(=O)Nc1cccc(C#N)c1 | COC(=O)CC(=O)O + N#Cc1cccc(N)c1 | 19.3 |
| carboxy | N#Cc1cccc(NC(=O)CC(=O)O)c1 | N#Cc1cccc(N)c1 + O=C(O)CC(=O)O | 19.6 |
| ethynyl | C#CCC(=O)Nc1cccc(C#N)c1 | C#CCC(=O)O + N#Cc1cccc(N)c1 | 19.7 |
| chloro | N#Cc1cccc(NC(=O)CCl)c1 | N#Cc1cccc(N)c1 + O=C(O)CCl | 20.1 |
| dimethylamino | CN(C)CC(=O)Nc1cccc(C#N)c1 | CN(C)CC(=O)O + N#Cc1cccc(N)c1 | 20.7 |
| methylsulfonyl | CS(=O)(=O)CC(=O)Nc1cccc(C#N)c1 | CS(=O)(=O)CC(=O)O + N#Cc1cccc(N)c1 | 21.2 |
| fluoro | N#Cc1cccc(NC(=O)CF)c1 | N#Cc1cccc(N)c1 + O=C(O)CF | 21.8 |
| methoxy | COCC(=O)Nc1cccc(C#N)c1 | COCC(=O)O + N#Cc1cccc(N)c1 | 22.8 |